## Calculated bond dissociation enthalpy by substituent (isolated molecules, 298.15 K, machine-learned potential, ±2 kJ/mol)

substituent: molecule | product | bond dissociation enthalpy (kJ/mol)
tert-butyl: CN(C)CNC(=O)NCC(C)(C)C | CN(C)CN[C]=O + CC(C)(C)C[NH] | 400
bromo: CN(C)CNC(=O)NCBr | CN(C)CN[C]=O + [NH]CBr | 404
isopropyl: CC(C)CNC(=O)NCN(C)C | CC(C)C[NH] + CN(C)CN[C]=O | 400
methylthio: CSCNC(=O)NCN(C)C | CSC[NH] + CN(C)CN[C]=O | 399
cyclopropyl: CN(C)CNC(=O)NCC1CC1 | CN(C)CN[C]=O + [NH]CC1CC1 | 399
H: CNC(=O)NCN(C)C | C[NH] + CN(C)CN[C]=O | 389
nitro: CN(C)CNC(=O)NC[N+](=O)[O-] | CN(C)CN[C]=O + [NH]C[N+](=O)[O-] | 406
ethynyl: C#CCNC(=O)NCN(C)C | C#CC[NH] + CN(C)CN[C]=O | 399